Distorted molecules: calculated positions (Å) and forces (eV/Å, ±0.009); atoms in the order of the SMILES, hydrogens last

FC(F)CC(=S)OCCl

Energy above the relaxed shape: 0.360 eV

Positions:
F1 2.797 -0.593 -1.768
C2 1.440 -0.436 -1.596
F3 0.896 -1.657 -1.551
C4 1.226 0.254 -0.241
C5 -0.207 0.487 0.088
S6 -1.167 1.469 -0.795
O7 -0.598 -0.234 1.051
C8 -1.909 -0.193 1.511
Cl9 -2.198 1.142 2.571
H10 1.053 0.149 -2.394
H11 1.745 1.174 -0.229
H12 1.673 -0.417 0.559
H13 -2.115 -1.150 2.078
H14 -2.603 -0.065 0.631

Forces:
F1 -0.653 0.046 -0.072
C2 1.013 0.496 1.722
F3 -0.258 -0.415 -0.300
C4 0.622 -1.982 0.907
C5 0.235 1.750 -3.016
S6 0.056 0.318 -0.184
O7 -0.065 -2.275 2.987
C8 -1.937 -1.414 -0.783
Cl9 -0.007 0.674 0.603
H10 -0.359 0.171 -0.874
H11 0.571 0.999 -0.136
H12 -0.430 0.738 -1.012
H13 0.481 1.184 -0.798
H14 0.732 -0.293 0.955

Bond to hydrogen, length, relaxed length, force on H away from its neighbour:
C2–H10 1.062 1.088 0.881
C4–H11 1.056 1.088 1.149
C4–H12 1.136 1.088 -1.318
C8–H13 1.131 1.081 -1.489
C8–H14 1.128 1.085 -1.229

Cc1cccc([SiH3])c1

Energy above the relaxed shape: 2.922 eV

Positions:
C1 -2.760 -0.198 -0.388
C2 -1.148 -0.115 -0.423
C3 -0.592 0.195 -1.794
C4 0.763 0.382 -1.883
C5 1.553 0.305 -0.743
C6 1.063 0.001 0.466
Si7 2.039 -0.173 2.121
C8 -0.490 -0.178 0.646
H9 -3.028 -0.890 0.442
H10 -3.115 0.730 -0.184
H11 -3.142 -0.664 -1.306
H12 -1.169 0.236 -2.503
H13 1.184 0.399 -2.806
H14 2.719 0.327 -0.819
H15 3.257 0.771 1.966
H16 2.442 -1.449 2.479
H17 1.241 0.428 3.411
H18 -0.902 -0.316 1.765

Forces:
C1 3.061 -3.751 0.074
C2 -6.356 1.074 -7.365
C3 5.934 -0.960 10.286
C4 -2.266 -0.621 1.156
C5 3.727 -0.443 -0.010
C6 -3.384 -0.715 3.785
Si7 -0.646 3.867 -0.116
C8 6.625 -0.061 6.403
H9 0.069 0.549 -0.462
H10 -1.319 2.663 0.274
H11 0.052 0.536 0.212
H12 -5.933 0.323 -7.415
H13 1.331 0.609 -2.530
H14 -2.252 0.258 -0.130
H15 -0.693 -0.844 0.163
H16 0.515 -1.892 0.306
H17 0.706 -0.782 -1.722
H18 0.829 0.189 -2.910

Bond to hydrogen, length, relaxed length, force on H away from its neighbour:
C1–H9 1.113 1.089 -0.702
C1–H10 1.014 1.090 2.953
C1–H11 1.098 1.088 -0.423
C3–H12 0.915 1.083 9.501
C4–H13 1.015 1.082 2.864
C5–H14 1.169 1.083 -2.234
Si7–H15 1.549 1.476 -1.076
Si7–H16 1.385 1.478 1.972
Si7–H17 1.632 1.476 -1.995
C8–H18 1.200 1.084 -3.019

Cc1ccc([C@@H]2C=C[C@@H]([SiH3])C=C2)cc1

Energy above the relaxed shape: 0.679 eV

Positions:
C1 -2.344 -3.832 -2.356
C2 -1.691 -2.592 -1.816
C3 -1.525 -1.462 -2.612
C4 -0.874 -0.222 -2.195
C5 -0.403 -0.291 -0.816
C6 0.294 0.940 -0.266
C7 1.705 0.613 0.144
C8 2.241 0.959 1.316
C9 1.515 1.766 2.347
Si10 2.261 3.500 2.416
C11 0.052 1.872 2.051
C12 -0.487 1.526 0.881
C13 -0.573 -1.418 -0.013
C14 -1.207 -2.549 -0.507
H15 -1.596 -4.529 -2.736
H16 -2.910 -4.348 -1.581
H17 -3.022 -3.596 -3.174
H18 -1.897 -1.467 -3.628
H19 -0.771 0.542 -2.755
H20 0.326 1.673 -1.081
H21 2.292 0.042 -0.564
H22 3.262 0.674 1.538
H23 1.668 1.330 3.340
H24 2.087 4.150 1.103
H25 1.581 4.301 3.455
H26 3.701 3.418 2.738
H27 -0.583 2.277 2.829
H28 -1.553 1.645 0.727
H29 -0.205 -1.403 1.005
H30 -1.333 -3.415 0.132

Forces:
C1 -0.026 0.022 -0.061
C2 0.187 0.402 0.083
C3 0.764 2.298 -0.424
C4 -1.231 -8.987 6.547
C5 -0.299 1.184 -2.139
C6 0.040 -0.003 0.205
C7 0.020 0.031 0.036
C8 0.027 -0.007 0.001
C9 -0.005 -0.010 -0.004
Si10 -0.003 0.012 -0.014
C11 -0.001 0.010 0.038
C12 0.031 0.016 -0.017
C13 -0.128 0.081 -0.460
C14 -0.005 -0.037 0.032
H15 0.010 -0.009 -0.003
H16 0.005 0.019 0.004
H17 0.012 -0.003 0.015
H18 -0.114 -0.222 -0.069
H19 0.698 5.157 -3.784
H20 0.009 0.000 0.032
H21 0.005 -0.005 -0.008
H22 -0.007 0.000 0.000
H23 -0.002 0.001 -0.001
H24 0.002 -0.007 0.008
H25 0.004 0.000 0.001
H26 -0.002 0.002 0.003
H27 -0.001 -0.002 0.001
H28 -0.009 -0.004 -0.003
H29 0.018 0.063 -0.022
H30 0.002 -0.002 0.005

Bond to hydrogen, length, relaxed length, force on H away from its neighbour:
C1–H15 1.091 1.091 0.014
C1–H16 1.090 1.090 -0.009
C1–H17 1.088 1.088 -0.019
C3–H18 1.082 1.082 0.105
C4–H19 0.953 1.082 6.434
C6–H20 1.097 1.097 -0.024
C7–H21 1.083 1.083 0.011
C8–H22 1.083 1.083 -0.007
C9–H23 1.095 1.095 -0.002
Si10–H24 1.475 1.475 -0.010
Si10–H25 1.478 1.478 -0.001
Si10–H26 1.478 1.478 -0.001
C11–H27 1.083 1.083 0.001
C12–H28 1.084 1.084 0.009
C13–H29 1.083 1.083 -0.014
C14–H30 1.084 1.084 0.004

CCC(=O)/C=C/[C@H](O)C(N)=O

Energy above the relaxed shape: 0.205 eV

Positions:
C1 -3.383 -0.915 1.380
C2 -1.924 -0.723 1.010
C3 -1.733 -0.394 -0.453
O4 -2.678 -0.237 -1.203
C5 -0.357 -0.258 -0.989
C6 0.759 -0.332 -0.255
C7 2.133 -0.152 -0.823
O8 3.039 -1.142 -0.357
C9 2.744 1.192 -0.400
N10 2.009 2.290 -0.661
O11 3.848 1.217 0.113
H12 -3.825 -1.723 0.802
H13 -3.958 -0.015 1.173
H14 -3.476 -1.152 2.438
H15 -1.340 -1.619 1.237
H16 -1.474 0.082 1.597
H17 -0.307 -0.090 -2.058
H18 0.722 -0.524 0.811
H19 2.069 -0.143 -1.917
H20 3.760 -0.727 -0.032
H21 2.369 3.188 -0.394
H22 1.065 2.212 -0.989

Forces:
C1 -0.006 0.011 -0.003
C2 0.012 -0.043 -0.001
C3 -0.062 0.034 -0.015
O4 0.046 -0.014 0.027
C5 0.060 0.001 0.037
C6 0.151 -0.189 0.047
C7 0.818 -0.106 0.432
O8 -4.736 -2.367 -2.156
C9 0.027 0.158 0.013
N10 -0.028 0.034 -0.015
O11 -0.083 0.147 -0.037
H12 0.001 0.003 0.001
H13 0.005 -0.004 -0.001
H14 -0.001 0.001 0.001
H15 -0.012 0.021 -0.006
H16 0.008 0.006 0.004
H17 0.000 -0.006 -0.044
H18 -0.014 0.006 0.003
H19 0.093 -0.144 0.030
H20 3.720 2.441 1.670
H21 0.001 0.004 0.001
H22 0.000 0.009 0.009

Bond to hydrogen, length, relaxed length, force on H away from its neighbour:
C1–H12 1.087 1.087 -0.003
C1–H13 1.088 1.088 -0.006
C1–H14 1.088 1.088 0.001
C2–H15 1.093 1.093 -0.025
C2–H16 1.093 1.093 0.010
C5–H17 1.083 1.083 0.042
C6–H18 1.084 1.084 0.002
C7–H19 1.096 1.096 -0.037
O8–H20 0.893 0.970 4.745
N10–H21 1.004 1.004 0.004
N10–H22 1.002 1.002 -0.004